# Computed vibrations (gas phase, harmonic)

## CC(=O)C[C@@H](OC(C)=O)C(=O)O, C7H10O5

Frequencies (harmonic, cm-1): 36, 43, 52, 72, 86, 106, 126, 132, 193, 229, 309, 316, 358, 428, 470, 514, 574, 592, 609, 642, 705, 731, 816, 837, 932, 940, 989, 1001, 1042, 1073, 1116, 1137, 1175, 1195, 1254, 1275, 1278, 1351, 1391, 1406, 1416, 1424, 1456, 1474, 1481, 1486, 1488, 1784, 1813, 1839, 3042, 3051, 3067, 3098, 3113, 3116, 3144, 3166, 3184, 3776
Zero-point energy: 448 kJ/mol
Entropy at 298.15 K (vibrations below 60 cm^-1 counted as 60): 488.8 J/(mol K)
Rotational constants (GHz): 1.127, 0.711, 0.513

## COC(=O)[C@@H]1CC[C@@H](F)[C@@H](NC(C)=O)C1, C10H16FNO3

Frequencies (harmonic, cm-1): 29, 39, 42, 51, 82, 94, 136, 147, 161, 177, 238, 253, 295, 334, 345, 372, 386, 426, 468, 508, 533, 595, 614, 640, 658, 702, 796, 817, 847, 891, 895, 930, 969, 992, 1003, 1018, 1049, 1057, 1060, 1088, 1125, 1160, 1166, 1186, 1190, 1216, 1223, 1248, 1260, 1271, 1311, 1340, 1352, 1366, 1384, 1389, 1400, 1405, 1417, 1426, 1480, 1480, 1483, 1489, 1495, 1497, 1500, 1506, 1546, 1742, 1784, 3049, 3054, 3057, 3060, 3061, 3067, 3068, 3080, 3106, 3114, 3125, 3139, 3150, 3152, 3184, 3643
Zero-point energy: 686 kJ/mol
Entropy at 298.15 K (vibrations below 60 cm^-1 counted as 60): 530.1 J/(mol K)
Rotational constants (GHz): 0.724, 0.488, 0.326

## COC(=O)[C@@H]1CC[C@@H](F)[C@H](NC(C)=O)C1, C10H16FNO3

Frequencies (harmonic, cm-1): 25, 56, 66, 82, 96, 101, 128, 157, 168, 177, 223, 250, 321, 331, 347, 350, 413, 432, 491, 526, 573, 585, 632, 644, 691, 727, 791, 815, 854, 884, 898, 923, 972, 1000, 1009, 1021, 1052, 1061, 1065, 1084, 1117, 1144, 1163, 1185, 1189, 1215, 1222, 1248, 1282, 1307, 1316, 1349, 1353, 1369, 1384, 1391, 1406, 1411, 1420, 1425, 1477, 1481, 1481, 1484, 1496, 1498, 1504, 1508, 1563, 1738, 1767, 3041, 3050, 3055, 3060, 3068, 3068, 3076, 3099, 3106, 3107, 3116, 3136, 3152, 3153, 3185, 3571
Zero-point energy: 688 kJ/mol
Entropy at 298.15 K (vibrations below 60 cm^-1 counted as 60): 523.2 J/(mol K)
Rotational constants (GHz): 0.799, 0.454, 0.329

## COC(=O)[C@@H]1CC[C@H](F)[C@H](NC(C)=O)C1, C10H16FNO3

Frequencies (harmonic, cm-1): 26, 31, 42, 67, 73, 82, 123, 154, 164, 208, 224, 244, 265, 298, 321, 371, 387, 395, 444, 485, 524, 585, 623, 656, 680, 707, 777, 810, 864, 902, 929, 938, 960, 988, 1004, 1015, 1052, 1060, 1081, 1094, 1140, 1153, 1162, 1186, 1200, 1211, 1225, 1243, 1268, 1297, 1311, 1332, 1353, 1361, 1384, 1388, 1392, 1406, 1416, 1427, 1480, 1480, 1482, 1493, 1495, 1497, 1508, 1509, 1548, 1742, 1792, 3033, 3041, 3051, 3055, 3059, 3066, 3070, 3094, 3100, 3107, 3111, 3141, 3148, 3152, 3180, 3648
Zero-point energy: 685 kJ/mol
Entropy at 298.15 K (vibrations below 60 cm^-1 counted as 60): 534.8 J/(mol K)
Rotational constants (GHz): 1.264, 0.279, 0.257